Conformers of C[C@H]([C@H]1CC[C@@H]2CCOC[C@H]2C1)[C@@H]1C[C@@H]2OCC[C@@H]2CN1 (calculated, isolated molecules, atoms numbered as in the SMILES, hydrogens last, from a machine-learned potential, ±0.4 kJ/mol)

conformer: shape, energy above the lowest (kJ/mol)
- 1: C1-C2-C3-C4 -53°; C1-C2-C13-C14 -52°, 0.00
- 2: C1-C2-C3-C4 64°; C1-C2-C13-C14 65°, 1.72
- 3: C1-C2-C3-C4 61°; C1-C2-C13-C14 61°, 8.50
- 4: C1-C2-C3-C4 -52°; C1-C2-C13-C14 -51°, 8.85
- 5: C1-C2-C3-C4 60°; C1-C2-C13-C14 65°, 8.93